Calculated bonds broken and formed (isolated molecules, 298.15 K, bond dissociation enthalpies in kJ/mol, from a machine-learned potential, ±2 kJ/mol):

CC(=O)OC(C)(C)CC(=O)O + F -> O=C(O)F + CC(=O)OC(C)(C)C
Broken: C-C in CC(=O)OC(C)(C)CC(=O)O 387.7, F-H in F 570.3
Formed: C-F in O=C(O)F 508.9, C-H in CC(=O)OC(C)(C)C 428.8
ΔH = 958.0 - 937.7 = 20.3 kJ/mol